## Vibrations, computed (isolated molecules, harmonic)

### CC(C)(C)CCc1cccc(F)c1, C12H17F

Vibrational wavenumbers, cm⁻¹: 16, 29, 73, 100, 190, 233, 236, 243, 275, 278, 292, 338, 339, 411, 414, 448, 460, 466, 523, 572, 620, 704, 746, 770, 778, 803, 884, 905, 940, 948, 952, 956, 960, 980, 988, 1020, 1034, 1071, 1080, 1100, 1158, 1169, 1180, 1232, 1274, 1286, 1292, 1313, 1323, 1339, 1349, 1389, 1402, 1402, 1429, 1480, 1484, 1488, 1493, 1494, 1506, 1514, 1515, 1525, 1527, 1641, 1663, 3010, 3022, 3024, 3029, 3050, 3052, 3097, 3097, 3098, 3102, 3104, 3109, 3110, 3177, 3194, 3199, 3220
Zero-point energy: 686 kJ/mol
Entropy at 298.15 K (vibrations below 60 cm^-1 counted as 60): 474.5 J/(mol K)
Rotational constants (GHz): 1.707, 0.339, 0.310

### Cc1cc([Si](C)(C)C)c(S(=O)(=O)c2ccsc2)nc1NN, C13H19N3O2S2Si

Vibrational wavenumbers, cm⁻¹: 13, 37, 40, 45, 57, 96, 109, 128, 129, 142, 146, 155, 165, 171, 196, 200, 205, 218, 221, 236, 245, 249, 276, 295, 305, 327, 342, 388, 405, 432, 464, 479, 525, 538, 559, 589, 621, 638, 640, 672, 686, 689, 694, 698, 709, 711, 768, 776, 793, 817, 834, 849, 869, 870, 878, 879, 906, 917, 940, 968, 1014, 1035, 1065, 1094, 1121, 1166, 1172, 1191, 1234, 1234, 1283, 1288, 1296, 1300, 1341, 1362, 1369, 1380, 1402, 1419, 1451, 1454, 1454, 1463, 1466, 1468, 1478, 1484, 1493, 1498, 1510, 1546, 1597, 1636, 1708, 3023, 3024, 3029, 3031, 3085, 3101, 3103, 3106, 3110, 3132, 3148, 3149, 3180, 3229, 3255, 3259, 3455, 3539, 3622
Zero-point energy: 813 kJ/mol
Entropy at 298.15 K (vibrations below 60 cm^-1 counted as 60): 677.3 J/(mol K)
Rotational constants (GHz): 0.336, 0.203, 0.144

### COCC(C)(C)C=O, C6H12O2

Vibrational wavenumbers, cm⁻¹: 83, 90, 107, 148, 209, 237, 242, 273, 323, 328, 364, 395, 491, 631, 792, 917, 953, 959, 971, 1005, 1032, 1069, 1167, 1182, 1211, 1228, 1264, 1298, 1307, 1396, 1409, 1414, 1434, 1483, 1488, 1499, 1500, 1503, 1514, 1523, 1527, 1776, 2900, 2991, 2998, 3032, 3034, 3037, 3054, 3107, 3110, 3135, 3137, 3140
Zero-point energy: 457 kJ/mol
Entropy at 298.15 K (vibrations below 60 cm^-1 counted as 60): 404.3 J/(mol K)
Rotational constants (GHz): 2.945, 1.349, 1.167

### NCn1nnc2nnccc21, C5H6N6

Vibrational wavenumbers, cm⁻¹: 46, 84, 210, 230, 238, 362, 408, 424, 505, 555, 613, 636, 684, 737, 801, 811, 835, 850, 884, 948, 978, 1046, 1060, 1107, 1148, 1175, 1200, 1281, 1303, 1355, 1396, 1406, 1421, 1441, 1479, 1494, 1597, 1652, 1675, 3090, 3154, 3201, 3216, 3525, 3616
Zero-point energy: 334 kJ/mol
Entropy at 298.15 K (vibrations below 60 cm^-1 counted as 60): 384.3 J/(mol K)
Rotational constants (GHz): 2.376, 0.925, 0.705

### OCC[C@H]1C[C@H]2SCNC[C@@H](COc3ccccc3)[C@@H]2CS1, C17H25NO2S2

Vibrational wavenumbers, cm⁻¹: 18, 30, 38, 44, 51, 90, 93, 116, 140, 155, 170, 184, 200, 241, 252, 256, 280, 284, 317, 328, 356, 374, 401, 415, 421, 433, 439, 466, 503, 514, 516, 545, 553, 622, 656, 671, 686, 703, 762, 765, 784, 806, 831, 834, 849, 878, 895, 899, 908, 926, 937, 962, 977, 979, 997, 1014, 1021, 1029, 1041, 1046, 1058, 1077, 1091, 1103, 1109, 1111, 1119, 1136, 1142, 1159, 1171, 1178, 1184, 1194, 1204, 1226, 1246, 1254, 1271, 1278, 1284, 1291, 1301, 1308, 1322, 1326, 1335, 1339, 1358, 1360, 1369, 1373, 1387, 1391, 1399, 1410, 1418, 1425, 1471, 1472, 1474, 1480, 1491, 1492, 1507, 1514, 1526, 1539, 1637, 1652, 2970, 2982, 3006, 3011, 3012, 3018, 3027, 3030, 3035, 3039, 3048, 3059, 3062, 3070, 3071, 3106, 3110, 3124, 3184, 3191, 3203, 3211, 3221, 3532, 3840
Zero-point energy: 1058 kJ/mol
Entropy at 298.15 K (vibrations below 60 cm^-1 counted as 60): 634.0 J/(mol K)
Rotational constants (GHz): 0.296, 0.138, 0.101

### OCC[C@H]1C[C@@H]2SCNC[C@H](COc3ccccc3)[C@H]2CS1, C17H25NO2S2

Vibrational wavenumbers, cm⁻¹: 17, 33, 40, 42, 70, 84, 100, 119, 130, 157, 158, 178, 220, 243, 252, 254, 264, 302, 317, 334, 366, 389, 414, 419, 434, 452, 476, 488, 503, 515, 534, 546, 557, 622, 662, 675, 702, 724, 745, 762, 765, 800, 831, 844, 870, 876, 898, 902, 909, 919, 929, 975, 978, 982, 997, 1013, 1015, 1028, 1040, 1047, 1051, 1076, 1085, 1101, 1109, 1116, 1134, 1145, 1150, 1171, 1173, 1175, 1194, 1197, 1208, 1226, 1248, 1251, 1275, 1277, 1283, 1293, 1306, 1312, 1317, 1322, 1330, 1341, 1348, 1359, 1372, 1375, 1389, 1395, 1398, 1413, 1423, 1442, 1471, 1476, 1479, 1481, 1491, 1504, 1510, 1514, 1529, 1542, 1637, 1652, 2992, 3012, 3013, 3015, 3020, 3024, 3028, 3032, 3041, 3050, 3053, 3065, 3074, 3080, 3082, 3098, 3103, 3124, 3184, 3191, 3203, 3212, 3220, 3533, 3767
Zero-point energy: 1060 kJ/mol
Entropy at 298.15 K (vibrations below 60 cm^-1 counted as 60): 630.5 J/(mol K)
Rotational constants (GHz): 0.264, 0.151, 0.107